Computed effects of one substituent (gas phase, 298.15 K, machine-learned potential, ±2 kJ/mol):

Deprotonation enthalpy:

| substituent | molecule | product | deprotonation enthalpy (kJ/mol) |
| --- | --- | --- | --- |
| methyl | CCNC(=O)OCC(C)(C)C | CC[N-]C(=O)OCC(C)(C)C | 1504 |
| trifluoromethyl | CC(C)(C)COC(=O)NCC(F)(F)F | CC(C)(C)COC(=O)[N-]CC(F)(F)F | 1456 |
| dimethylamino | CN(C)CNC(=O)OCC(C)(C)C | CN(C)C[N-]C(=O)OCC(C)(C)C | 1490 |
| isopropyl | CC(C)CNC(=O)OCC(C)(C)C | CC(C)C[N-]C(=O)OCC(C)(C)C | 1499 |
| formyl | CC(C)(C)COC(=O)NCC=O | CC(C)(C)COC(=O)[N-]CC=O | 1467 |
| vinyl | C=CCNC(=O)OCC(C)(C)C | C=CC[N-]C(=O)OCC(C)(C)C | 1492 |
| carboxy | CC(C)(C)COC(=O)NCC(=O)O | CC(C)(C)COC(=O)[N-]CC(=O)O | 1427 |
| nitro | CC(C)(C)COC(=O)NC[N+](=O)[O-] | CC(C)(C)COC(=O)[N-]C[N+](=O)[O-] | 1436 |

Proton affinity:

| substituent | molecule | product | proton affinity (kJ/mol) |
| --- | --- | --- | --- |
| trifluoromethyl | CSc1cnc(C(F)(F)F)cn1 | CSc1cnc(C(F)(F)F)c[nH+]1 | 859 |
| hydroxy | CSc1cnc(O)cn1 | CSc1cnc(O)c[nH+]1 | 893 |
| nitro | CSc1cnc([N+](=O)[O-])cn1 | CSc1cnc([N+](=O)[O-])c[nH+]1 | 841 |
| fluoro | CSc1cnc(F)cn1 | CSc1cnc(F)c[nH+]1 | 866 |
| mercapto | CSc1cnc(S)cn1 | CSc1cnc(S)c[nH+]1 | 891 |
| phenyl | CSc1cnc(-c2ccccc2)cn1 | CSc1cnc(-c2ccccc2)c[nH+]1 | 911 |
| ethyl | CCc1cnc(SC)cn1 | CCc1c[nH+]c(SC)cn1 | 908 |
| acetoxy | CSc1cnc(OC(C)=O)cn1 | CSc1cnc(OC(C)=O)c[nH+]1 | 897 |

| substituent | molecule | product | proton affinity (kJ/mol) |
| --- | --- | --- | --- |
| 2-thienyl | COc1ccc(C(CC=O)Cc2cccs2)cc1 | COc1ccc(C(CC=[OH+])Cc2cccs2)cc1 | 858 |
| isopropenyl | C=C(C)CC(CC=O)c1ccc(OC)cc1 | C=C(C)CC(CC=[OH+])c1ccc(OC)cc1 | 851 |
| cyclobutyl | COc1ccc(C(CC=O)CC2CCC2)cc1 | COc1ccc(C(CC=[OH+])CC2CCC2)cc1 | 849 |
| mercapto | COc1ccc(C(CS)CC=O)cc1 | COc1ccc(C(CS)CC=[OH+])cc1 | 842 |
| H | COc1ccc(C(C)CC=O)cc1 | COc1ccc(C(C)CC=[OH+])cc1 | 847 |
| methoxy | COCC(CC=O)c1ccc(OC)cc1 | COCC(CC=[OH+])c1ccc(OC)cc1 | 891 |
| hydroxy | COc1ccc(C(CO)CC=O)cc1 | COc1ccc(C(CO)CC=[OH+])cc1 | 886 |